## Conformers (calculated, isolated molecules, atoms numbered as in the SMILES, hydrogens last, from a machine-learned potential, ±0.4 kJ/mol)

### N#CC/C=C\C=C\CO

| conformer | shape | energy above the lowest (kJ/mol) |
| --- | --- | --- |
| 1 | C2-C3-C4-C5 -116°; C4-C5-C6-C7 -178°; C6-C7-C8-O9 7°; C7-C8-O9-H18 67° | 0.0 |
| 2 | C2-C3-C4-C5 -118°; C4-C5-C6-C7 179°; C6-C7-C8-O9 -122°; C7-C8-O9-H18 57° | 0.6 |
| 3 | C2-C3-C4-C5 -125°; C4-C5-C6-C7 177°; C6-C7-C8-O9 -8°; C7-C8-O9-H18 -68° | 1.0 |
| 4 | C2-C3-C4-C5 118°; C4-C5-C6-C7 180°; C6-C7-C8-O9 126°; C7-C8-O9-H18 169° | 4.3 |
| 5 | C2-C3-C4-C5 125°; C4-C5-C6-C7 -180°; C6-C7-C8-O9 -117°; C7-C8-O9-H18 -67° | 6.3 |

### N#CC/C=C\C=C\Cl

| conformer | shape | energy above the lowest (kJ/mol) |
| --- | --- | --- |
| 1 | C2-C3-C4-C5 -119°; C4-C5-C6-C7 -180° | 0.0 |
| 2 | C2-C3-C4-C5 -99°; C4-C5-C6-C7 44° | 8.0 |
| 3 | C2-C3-C4-C5 -139°; C4-C5-C6-C7 -43° | 10.6 |

### N#CC/C=C/C=C\Oc1ccccc1

| conformer | shape | energy above the lowest (kJ/mol) |
| --- | --- | --- |
| 1 | C2-C3-C4-C5 0°; C4-C5-C6-C7 177°; C6-C7-O8-C9 154°; C7-O8-C9-C10 154° | 0.0 |
| 2 | C2-C3-C4-C5 -124°; C4-C5-C6-C7 177°; C6-C7-O8-C9 155°; C7-O8-C9-C10 -30° | 1.5 |
| 3 | C2-C3-C4-C5 -124°; C4-C5-C6-C7 179°; C6-C7-O8-C9 152°; C7-O8-C9-C10 152° | 1.5 |
| 4 | C2-C3-C4-C5 124°; C4-C5-C6-C7 178°; C6-C7-O8-C9 154°; C7-O8-C9-C10 153° | 1.6 |